**Enthalpies of isomers of C5H10O, computed (gas phase, 298.15 K, from a machine-learned potential, ±0.7 kJ/mol)**

isomer,ΔH relative to the lowest isomer listed (kJ/mol)
C/C=C/CCO,0.0
C/C=C\CCO,4.5